**Reaction thermochemistry (computed, gas phase, 298.15 K, ±0.6 kcal/mol)**

| reaction | type | heat of reaction (kcal/mol) |
| --- | --- | --- |
| C=CCC(=O)CC=C + hydrogen bromide (Br) → C=CCC(=O)CC(C)Br | addition of hydrogen bromide to the C=C bond | -20.2 |
| C=CCC(=O)CC=C + hydrogen chloride (Cl) → C=CCC(=O)CCCCl | addition of hydrogen chloride to the C=C bond | -16.6 |
| CCc1csc(OC)n1 + chlorine (ClCl) → CCc1nc(OC)sc1Cl + hydrogen chloride (Cl) | chlorination of the aromatic ring | -25.2 |
| CCc1csc(OC)n1 + chlorine (ClCl) → CCc1csc(OCCl)n1 + hydrogen chloride (Cl) | chlorination of a saturated carbon | -28.6 |